Bond dissociation enthalpy by substituent (computed, gas phase, 298.15 K, machine-learned potential, ±0.019 eV)

substituent,molecule,product,bond dissociation enthalpy (eV)
dimethylphosphino,COC(O)(CO)P(C)C,[CH2]OC(O)(CO)P(C)C + [H],4.177
acetyl,COC(O)(CO)C(C)=O,[CH2]OC(O)(CO)C(C)=O + [H],4.179
methyl,COC(C)(O)CO,[CH2]OC(C)(O)CO + [H],4.183
H,COC(O)CO,[CH2]OC(O)CO + [H],4.217
cyano,COC(O)(C#N)CO,[CH2]OC(O)(C#N)CO + [H],4.297
trifluoromethyl,COC(O)(CO)C(F)(F)F,[CH2]OC(O)(CO)C(F)(F)F + [H],4.310